**Interaction energies (calculated, gas phase, molecules kept rigid in the shapes that they have in contact, zero with the same shapes far apart, ±0.4 kJ/mol)**

C=C/C=N/F and uracil (O=c1cc[nH]c(=O)[nH]1), N···H

{"distance_angstrom": 1.59, "energy_kj_per_mol": -17}
{"distance_angstrom": 1.79, "energy_kj_per_mol": -39}
{"distance_angstrom": 1.99, "energy_kj_per_mol": -43}
{"distance_angstrom": 2.19, "energy_kj_per_mol": -41}
{"distance_angstrom": 2.39, "energy_kj_per_mol": -36}
{"distance_angstrom": 2.69, "energy_kj_per_mol": -28}
{"distance_angstrom": 2.99, "energy_kj_per_mol": -21}
{"distance_angstrom": 3.49, "energy_kj_per_mol": -14}
{"distance_angstrom": 3.99, "energy_kj_per_mol": -9}
{"distance_angstrom": 4.99, "energy_kj_per_mol": -5}
{"distance_angstrom": 5.99, "energy_kj_per_mol": -3}
{"distance_angstrom": 7.99, "energy_kj_per_mol": -1}

C=C(C)CCCl and dimethyl sulfide (CSC), C···S

{"distance_angstrom": 3.40, "energy_kj_per_mol": -10}
{"distance_angstrom": 3.60, "energy_kj_per_mol": -16}
{"distance_angstrom": 3.80, "energy_kj_per_mol": -18}
{"distance_angstrom": 4.00, "energy_kj_per_mol": -17}
{"distance_angstrom": 4.20, "energy_kj_per_mol": -15}
{"distance_angstrom": 4.50, "energy_kj_per_mol": -12}
{"distance_angstrom": 4.80, "energy_kj_per_mol": -9}
{"distance_angstrom": 5.30, "energy_kj_per_mol": -5}
{"distance_angstrom": 5.80, "energy_kj_per_mol": -3}
{"distance_angstrom": 6.80, "energy_kj_per_mol": -1}
{"distance_angstrom": 7.80, "energy_kj_per_mol": -1}
{"distance_angstrom": 9.80, "energy_kj_per_mol": 0}

OC=O and toluene (Cc1ccccc1), H···C

{"distance_angstrom": 2.06, "energy_kj_per_mol": -15}
{"distance_angstrom": 2.26, "energy_kj_per_mol": -24}
{"distance_angstrom": 2.46, "energy_kj_per_mol": -26}
{"distance_angstrom": 2.66, "energy_kj_per_mol": -25}
{"distance_angstrom": 2.86, "energy_kj_per_mol": -23}
{"distance_angstrom": 3.16, "energy_kj_per_mol": -18}
{"distance_angstrom": 3.46, "energy_kj_per_mol": -14}
{"distance_angstrom": 3.96, "energy_kj_per_mol": -9}
{"distance_angstrom": 4.46, "energy_kj_per_mol": -6}
{"distance_angstrom": 5.46, "energy_kj_per_mol": -3}
{"distance_angstrom": 6.46, "energy_kj_per_mol": -1}
{"distance_angstrom": 8.46, "energy_kj_per_mol": 0}

C#CCC(C)=N and ethanol (CCO), N···H

{"distance_angstrom": 1.57, "energy_kj_per_mol": -11}
{"distance_angstrom": 1.77, "energy_kj_per_mol": -27}
{"distance_angstrom": 1.97, "energy_kj_per_mol": -31}
{"distance_angstrom": 2.17, "energy_kj_per_mol": -29}
{"distance_angstrom": 2.37, "energy_kj_per_mol": -25}
{"distance_angstrom": 2.67, "energy_kj_per_mol": -19}
{"distance_angstrom": 2.97, "energy_kj_per_mol": -14}
{"distance_angstrom": 3.47, "energy_kj_per_mol": -9}
{"distance_angstrom": 3.97, "energy_kj_per_mol": -5}
{"distance_angstrom": 4.97, "energy_kj_per_mol": -2}
{"distance_angstrom": 5.97, "energy_kj_per_mol": -1}
{"distance_angstrom": 7.97, "energy_kj_per_mol": 0}

CSC1C=C1 and ethylene oxide (C1CO1), S···C

{"distance_angstrom": 3.45, "energy_kj_per_mol": -12}
{"distance_angstrom": 3.65, "energy_kj_per_mol": -19}
{"distance_angstrom": 3.85, "energy_kj_per_mol": -20}
{"distance_angstrom": 4.05, "energy_kj_per_mol": -19}
{"distance_angstrom": 4.25, "energy_kj_per_mol": -17}
{"distance_angstrom": 4.55, "energy_kj_per_mol": -13}
{"distance_angstrom": 4.85, "energy_kj_per_mol": -10}
{"distance_angstrom": 5.35, "energy_kj_per_mol": -6}
{"distance_angstrom": 5.85, "energy_kj_per_mol": -4}
{"distance_angstrom": 6.85, "energy_kj_per_mol": -2}
{"distance_angstrom": 7.85, "energy_kj_per_mol": -1}
{"distance_angstrom": 9.85, "energy_kj_per_mol": 0}

C=C[C@@H](C)N and ethanol (CCO), N···H

{"distance_angstrom": 1.53, "energy_kj_per_mol": -15}
{"distance_angstrom": 1.73, "energy_kj_per_mol": -33}
{"distance_angstrom": 1.93, "energy_kj_per_mol": -37}
{"distance_angstrom": 2.13, "energy_kj_per_mol": -34}
{"distance_angstrom": 2.33, "energy_kj_per_mol": -30}
{"distance_angstrom": 2.63, "energy_kj_per_mol": -23}
{"distance_angstrom": 2.93, "energy_kj_per_mol": -17}
{"distance_angstrom": 3.43, "energy_kj_per_mol": -10}
{"distance_angstrom": 3.93, "energy_kj_per_mol": -6}
{"distance_angstrom": 4.93, "energy_kj_per_mol": -2}
{"distance_angstrom": 5.93, "energy_kj_per_mol": -1}
{"distance_angstrom": 7.93, "energy_kj_per_mol": 0}